# Computed proton affinities of NCc1cscc1C(F)(F)F (gas phase, 298.15 K, from a machine-learned potential, ±0.5 kcal/mol)

ion formed: atom | proton affinity (kcal/mol)
[NH3+]Cc1cscc1C(F)(F)F: N | 219.4